**Vibrations of C=CO[C@@H](/C=C/O)COC, C7H12O3 (calculated, isolated molecules, harmonic)**

Frequencies (harmonic, cm-1): 56, 80, 90, 113, 127, 159, 188, 232, 244, 267, 354, 371, 437, 442, 525, 630, 671, 710, 817, 838, 883, 962, 970, 987, 1016, 1043, 1107, 1135, 1147, 1183, 1191, 1238, 1242, 1248, 1253, 1332, 1343, 1361, 1386, 1405, 1424, 1445, 1482, 1500, 1513, 1528, 1681, 1732, 2992, 3000, 3023, 3044, 3057, 3143, 3166, 3180, 3206, 3228, 3276, 3825
Zero-point energy: 116.1 kcal/mol
Entropy at 298.15 K (vibrations below 60 cm^-1 counted as 60): 446.1 J/(mol K)
Rotational constants (GHz): 1.535, 0.843, 0.599